Reaction enthalpies from bond strengths (computed, gas phase, 298.15 K, bond dissociation enthalpies in kJ/mol, machine-learned potential, ±2 kJ/mol)

CCC(Cl)P(C)C + O (water) -> CP(C)C(O)Cl + CC (ethane)
Broken: C-C in CCC(Cl)P(C)C 353.1, O-H in O (water) 496.4
Formed: C-O in CP(C)C(O)Cl 379.1, C-H in CC (ethane) 422.8
ΔH = 849.5 - 801.9 = 47.6 kJ/mol

OCc1csc(C2CC2)n1 + ClCl (chlorine) -> OCc1nc(C2CC2)sc1Cl + Cl (hydrogen chloride)
Broken: C-H in OCc1csc(C2CC2)n1 497.3, Cl-Cl in ClCl (chlorine) 242.0
Formed: C-Cl in OCc1nc(C2CC2)sc1Cl 410.9, H-Cl in Cl (hydrogen chloride) 431.1
ΔH = 739.3 - 842.0 = -102.7 kJ/mol

CC(=O)Nc1ccc(C#N)o1 + OO (hydrogen peroxide) -> CC(=O)NO + N#Cc1ccc(O)o1
Broken: N-C in CC(=O)Nc1ccc(C#N)o1 497.5, O-O in OO (hydrogen peroxide) 209.5
Formed: N-O in CC(=O)NO 294.1, C-O in N#Cc1ccc(O)o1 500.4
ΔH = 707.0 - 794.5 = -87.5 kJ/mol